**Conformers (computed, isolated molecules, atoms numbered as in the SMILES, hydrogens last, ±0.1 kcal/mol)**

**CC(C)(C)C(=C=O)COC(F)(F)F**

conformer	shape	energy above the lowest (kcal/mol)
1	C1-C2-C5-C6 127°; C2-C5-C8-O9 84°; C5-C8-O9-C10 -170°; C8-O9-C10-F11 -177°	0.00
2	C1-C2-C5-C6 -125°; C2-C5-C8-O9 -80°; C5-C8-O9-C10 -98°; C8-O9-C10-F11 175°	0.28
3	C1-C2-C5-C6 111°; C2-C5-C8-O9 163°; C5-C8-O9-C10 168°; C8-O9-C10-F11 -64°	2.50
4	C1-C2-C5-C6 -117°; C2-C5-C8-O9 -140°; C5-C8-O9-C10 94°; C8-O9-C10-F11 63°	2.99

**CC(C)(C)C(=C=O)Cc1ccc(C#N)cc1**

conformer	shape	energy above the lowest (kcal/mol)
1	C1-C2-C5-C6 12°; C2-C5-C8-C9 -68°; C5-C8-C9-C10 123°	0.00
2	C1-C2-C5-C6 127°; C2-C5-C8-C9 79°; C5-C8-C9-C10 -136°	0.03
3	C1-C2-C5-C6 126°; C2-C5-C8-C9 -175°; C5-C8-C9-C10 84°	0.05
4	C1-C2-C5-C6 7°; C2-C5-C8-C9 -170°; C5-C8-C9-C10 -92°	0.09

**CC(C)C(=C=O)CB(O)O**

conformer	shape	energy above the lowest (kcal/mol)
1	C1-C2-C4-C5 1°; C2-C4-C7-B8 86°; C4-C7-B8-O9 24°; C7-B8-O9-H20 -4°; C7-B8-O10-H21 -177°	0.00
2	C1-C2-C4-C5 1°; C2-C4-C7-B8 87°; C4-C7-B8-O9 -161°; C7-B8-O9-H20 2°; C7-B8-O10-H21 -4°	2.36
3	C1-C2-C4-C5 106°; C2-C4-C7-B8 -85°; C4-C7-B8-O9 158°; C7-B8-O9-H20 -2°; C7-B8-O10-H21 4°	2.97
4	C1-C2-C4-C5 -114°; C2-C4-C7-B8 76°; C4-C7-B8-O9 42°; C7-B8-O9-H20 178°; C7-B8-O10-H21 -176°	5.19
5	C1-C2-C4-C5 114°; C2-C4-C7-B8 -101°; C4-C7-B8-O9 105°; C7-B8-O9-H20 -179°; C7-B8-O10-H21 176°	5.76

**CC(C)CC(=C=O)C(F)(F)F**

conformer	shape	energy above the lowest (kcal/mol)
1	C1-C2-C4-C5 61°; C2-C4-C5-C6 -108°; C4-C5-C8-F9 53°	0.00
2	C1-C2-C4-C5 61°; C2-C4-C5-C6 58°; C4-C5-C8-F9 59°	0.92
3	C1-C2-C4-C5 -60°; C2-C4-C5-C6 -75°; C4-C5-C8-F9 59°	1.15
4	C1-C2-C4-C5 -64°; C2-C4-C5-C6 0°; C4-C5-C8-F9 -59°	1.84

**CC(C)CC(=C=O)C1CC1**

conformer	shape	energy above the lowest (kcal/mol)
1	C1-C2-C4-C5 -62°; C2-C4-C5-C6 119°; C4-C5-C8-C9 -75°	0.00
2	C1-C2-C4-C5 -65°; C2-C4-C5-C6 115°; C4-C5-C8-C9 87°	0.09
3	C1-C2-C4-C5 57°; C2-C4-C5-C6 94°; C4-C5-C8-C9 -71°	1.20
4	C1-C2-C4-C5 56°; C2-C4-C5-C6 89°; C4-C5-C8-C9 -74°	1.24
5	C1-C2-C4-C5 -61°; C2-C4-C5-C6 -87°; C4-C5-C8-C9 -99°	2.38

**CC(C)CC(=C=O)[N+](=O)[O-]**

conformer	shape	energy above the lowest (kcal/mol)
1	C1-C2-C4-C5 173°; C2-C4-C5-C6 103°; C4-C5-N8-O9 178°	0.00
2	C1-C2-C4-C5 -65°; C2-C4-C5-C6 86°; C4-C5-N8-O9 178°	0.69
3	C1-C2-C4-C5 -58°; C2-C4-C5-C6 -85°; C4-C5-N8-O9 3°	0.83
4	C1-C2-C4-C5 68°; C2-C4-C5-C6 13°; C4-C5-N8-O9 -179°	1.20